**Proton affinities, computed (gas phase, 298.15 K, ±0.02 eV)**

OCC1CCCC1C1CC1

ion formed,atom,proton affinity (eV)
[OH2+]CC1CCCC1C1CC1,O,8.749

COC(=O)c1cc(C#N)no1

ion formed,atom,proton affinity (eV)
COC(=O)c1cc(C#N)[nH+]o1,N,8.113
COC(=[OH+])c1cc(C#N)no1,O,8.006
COC(=O)c1cc(C#[NH+])no1,N,7.834
C[OH+]C(=O)c1cc(C#N)no1,O,7.140

COC(=O)c1cccc(C(=O)NCC(=O)O)c1

ion formed,atom,proton affinity (eV)
COC(=O)c1cccc(C(=[OH+])NCC(=O)O)c1,O,9.362
COC(=[OH+])c1cccc(C(=O)NCC(=O)O)c1,O,8.780
C[OH+]C(=O)c1cccc(C(=O)NCC(=O)O)c1,O,7.948

C=CC1CCN(CC)CC1

ion formed,atom,proton affinity (eV)
C=CC1CC[NH+](CC)CC1,N,10.130